**Computed bonds broken and formed (isolated molecules, 298.15 K, bond dissociation enthalpies in kJ/mol, ±2 kJ/mol)**

C#CCCc1cccc(C2CC2)c1 + ammonia, N -> aminomethylacetylene, C#CCN + Cc1cccc(C2CC2)c1; broken C-C in C#CCCc1cccc(C2CC2)c1 279, N-H in ammonia, N 449; formed C-N in aminomethylacetylene, C#CCN 309, C-H in Cc1cccc(C2CC2)c1 374; ΔH 728 - 683 = 45 kJ/mol

C[Si](C)(C)CCCBr + bromine, BrBr -> C[Si](C)(C)CCBr + BrCBr; broken C-C in C[Si](C)(C)CCCBr 367, Br-Br in bromine, BrBr 192; formed C-Br in C[Si](C)(C)CCBr 290, C-Br in BrCBr 274; ΔH 559 - 564 = -5 kJ/mol

C=Cc1ccn[nH]1 + hydrogen sulfide, S -> C=Cc1cc(S)n[nH]1 + hydrogen, [H][H]; broken C-H in C=Cc1ccn[nH]1 492, S-H in hydrogen sulfide, S 380; formed C-S in C=Cc1cc(S)n[nH]1 386, H-H in hydrogen, [H][H] 435; ΔH 872 - 821 = 51 kJ/mol

C=CC1CC1CC(=O)O + hydrogen chloride, Cl -> C=CC1CC1CCl + formic acid, O=CO; broken C-C in C=CC1CC1CC(=O)O 371, Cl-H in hydrogen chloride, Cl 431; formed C-Cl in C=CC1CC1CCl 338, C-H in formic acid, O=CO 412; ΔH 802 - 750 = 52 kJ/mol

C=C(C)c1ccc(CC#N)s1 + hydrogen sulfide, S -> C=C(C)S + 2-cyanomethylthiophene, N#CCc1cccs1; broken C-C in C=C(C)c1ccc(CC#N)s1 499, S-H in hydrogen sulfide, S 380; formed C-S in C=C(C)S 353, C-H in 2-cyanomethylthiophene, N#CCc1cccs1 491; ΔH 879 - 844 = 35 kJ/mol